**Computed geometry (gas phase, Å, at the energy minimum)**

O=C(OCc1ccncc1)OCc1cccs1, C12H11NO3S:

28
O=C(OCc1ccncc1)OCc1cccs1 C12H11NO3S
H -0.1972 2.1427 3.4335
C 1.2270 -0.4572 1.8205
H 0.9050 -2.4926 2.4252
O 1.5600 0.7279 -1.1005
C 0.0749 1.1288 3.1734
C -1.2242 -2.5391 -2.2412
S -2.6426 -0.4783 -2.7462
C -0.9343 -0.2878 -2.7318
H -0.9340 -3.5513 -2.0081
H 0.7627 -1.5573 -2.3708
C -2.5252 -2.1410 -2.3738
H 2.4144 1.7562 0.8318
C 0.6810 -1.4523 2.6226
C -0.4164 0.0628 3.9165
H -1.0699 0.2419 4.7603
H 1.8697 -0.7096 0.9898
O 0.5230 2.2837 0.1735
C -0.3104 -1.4723 -2.4448
H 0.7137 0.9108 -3.3307
C 1.4388 1.9930 1.2479
H -3.4153 -2.7386 -2.2756
O -0.2834 1.8491 -1.7744
H 1.4889 2.9170 1.8164
C 0.6844 1.5347 -0.9175
C 0.9160 0.8708 2.0963
N -0.1291 -1.2150 3.6574
H -0.8734 1.6339 -3.6786
C -0.3039 1.0391 -2.9713

Rotational constants (GHz): 0.641, 0.274, 0.224

O=C(OCc1ccncc1)OCc1ccncc1, C13H12N2O3:

30
O=C(OCc1ccncc1)OCc1ccncc1 C13H12N2O3
O -1.2279 2.0111 -0.7887
H 2.4844 2.4401 -0.1416
C -3.6633 -1.6553 -0.3149
H -1.1848 1.2645 -2.7216
C -1.6614 -2.4227 -1.0781
C 3.6036 -1.0913 1.3936
H -4.5972 -1.8776 0.1848
H -2.7487 1.8425 -2.0933
H -0.3480 -1.0212 -2.0486
N -2.8173 -2.6781 -0.4603
C -1.8511 1.2764 -1.8634
O 0.7869 1.2153 -1.4464
H -0.9864 -3.2615 -1.1870
C 1.5215 -1.2266 2.2956
C -3.3989 -0.3682 -0.7650
C 3.3787 0.2014 0.9379
C 1.8814 2.2058 0.7332
C -2.1915 -0.1121 -1.4068
O 0.4956 2.4210 0.4402
C 0.0855 1.8183 -0.6780
H -4.1242 0.4202 -0.6150
H 0.2259 0.4766 2.1073
C 1.2014 0.0641 1.8912
C -1.3034 -1.1709 -1.5668
H 4.1452 0.7208 0.3791
H 4.5514 -1.5779 1.2028
C 2.1505 0.7995 1.1908
H 2.0985 2.9188 1.5250
H 0.7945 -1.8218 2.8327
N 2.6991 -1.8111 2.0614

Rotational constants (GHz): 0.621, 0.307, 0.233

O=CCOC(=O)OCBr, C4H5BrO4:

14
O=CCOC(=O)OCBr C4H5BrO4
H -2.0492 1.3056 1.5770
C 0.4329 0.1465 -0.0474
O 0.0678 0.1387 -1.1875
O -1.9255 -1.5753 0.4880
H -3.4934 -0.3277 0.2713
H 2.0673 -1.0486 -1.4372
O -0.2823 0.5267 1.0109
O 1.6480 -0.2097 0.3993
H -1.7320 1.4364 -0.1650
C -1.6397 0.7910 0.7096
H 3.3263 -1.1585 -0.1426
C -2.4181 -0.4796 0.4679
C 2.5585 -0.5570 -0.6071
Br 3.4394 1.0115 -1.3370

Rotational constants (GHz): 3.914, 0.437, 0.428

O=CCOC(=O)OCC(F)(F)F, C5H5F3O4:

17
O=CCOC(=O)OCC(F)(F)F C5H5F3O4
O -0.5677 -0.3358 0.9575
F -3.4873 1.6515 1.3423
C -1.3340 0.7728 1.3938
H -0.9413 1.7034 0.9942
F -3.3204 -0.4974 1.4352
O 0.3443 0.9309 -0.6888
H 3.8268 -0.3613 -1.7018
C 1.7796 -1.1440 -1.4339
H -1.3181 0.7754 2.4793
F -2.8505 0.5325 -0.3935
C 3.0310 -0.4567 -0.9428
C -2.7644 0.6051 0.9341
H 2.0248 -2.1600 -1.7387
C 0.2120 -0.1084 -0.1077
O 0.8060 -1.2622 -0.4132
H 1.3886 -0.5988 -2.2939
O 3.1706 -0.0469 0.1781

Rotational constants (GHz): 2.625, 0.417, 0.411

O=CCOC(=O)OCC1CC1, C7H10O4:

21
O=CCOC(=O)OCC1CC1 C7H10O4
H -0.7340 -0.1589 -1.7974
H -2.3670 -0.8486 -1.3657
O 1.0198 0.9782 -0.2667
H 0.9726 2.9416 2.8241
H 1.8258 2.8002 1.2689
H 1.3443 -1.2623 -0.8697
H 1.2329 -2.6164 0.2792
C -0.8611 -2.3692 -1.9548
O -0.3404 4.3116 0.8411
O 0.7945 1.1308 1.9692
C 0.8747 0.4616 0.8119
C -1.3075 -1.0161 -1.4808
H -1.2811 -2.4397 0.2149
C 0.9205 2.5427 1.8143
O 0.7752 -0.8310 1.0778
H -1.0946 2.4378 0.8737
C 0.7522 -1.7072 -0.0723
C -0.6471 -1.9666 -0.5218
C -0.2754 3.1403 1.1062
H 0.0077 -2.4124 -2.5951
H -1.6120 -3.1162 -2.1571

Rotational constants (GHz): 2.257, 0.564, 0.487

O=CCOC(=O)OCCCO, C6H10O5:

21
O=CCOC(=O)OCCCO C6H10O5
H -0.8563 3.0747 0.3861
H -1.9610 2.9313 1.7730
O 2.1908 -2.9806 0.6243
H 1.7402 -0.1591 -1.0599
H 1.9737 -1.7982 -1.6579
O -0.6593 1.0567 -1.0923
H -0.4121 -1.2749 -1.6521
H 1.9295 -1.0301 1.2869
H 3.3893 -1.3114 0.3209
H -3.3345 1.6672 -0.4348
H -0.0845 -2.5143 -0.4126
C 1.5812 -1.2119 -0.8252
C -0.8079 0.5448 -0.0121
O -3.3094 3.6862 -0.4894
O -1.3307 1.1608 1.0569
C -1.6912 2.5173 0.8051
C 2.3360 -1.5786 0.4334
H 2.5880 -3.2185 1.4624
C 0.0978 -1.4892 -0.7168
C -2.8769 2.6237 -0.1284
O -0.5026 -0.6958 0.3323

Rotational constants (GHz): 3.744, 0.415, 0.402